Bonds broken and formed (calculated, isolated molecules, 298.15 K, bond dissociation enthalpies in kJ/mol, ±2 kJ/mol):

CC(=O)NC1CCC(=O)C(N(C)C)C1 + ammonia (N) → CC(=O)NN + CN(C)C1CCCCC1=O; broken N-C in CC(=O)NC1CCC(=O)C(N(C)C)C1 398.2, N-H in ammonia (N) 448.6; formed N-N in CC(=O)NN 321.1, C-H in CN(C)C1CCCCC1=O 417.2; ΔH 846.8 - 738.3 = 108.5 kJ/mol

CC(=O)NC1CCC(=O)C(N)C1 + hydrogen fluoride (F) → CC(=O)F + NC1CCC(=O)C(N)C1; broken C-N in CC(=O)NC1CCC(=O)C(N)C1 403.6, F-H in hydrogen fluoride (F) 570.3; formed C-F in CC(=O)F 509.2, N-H in NC1CCC(=O)C(N)C1 422.2; ΔH 973.9 - 931.4 = 42.5 kJ/mol